Geometry and vibrations, computed (gas phase, Å, at the energy minimum)

**CC#CCC[C@H](Br)[S@](C)=O, C7H11BrOS**

Vibrational wavenumbers, cm⁻¹: 14, 25, 50, 74, 116, 144, 187, 202, 217, 231, 268, 308, 338, 362, 375, 448, 538, 613, 680, 714, 761, 884, 941, 952, 980, 1033, 1058, 1059, 1103, 1111, 1159, 1178, 1224, 1234, 1314, 1329, 1366, 1392, 1421, 1458, 1472, 1484, 1488, 1493, 1493, 2319, 3044, 3048, 3050, 3053, 3090, 3099, 3110, 3124, 3125, 3160, 3166
Zero-point energy: 434.7 kJ/mol
Entropy at 298.15 K (vibrations below 60 cm^-1 counted as 60): 484.1 J/(mol K)
Rotational constants (GHz): 0.919, 0.517, 0.397

21
CC#CCC[C@H](Br)[S@](C)=O C7H11BrOS
C -3.18 1.01 2.26
C -2.47 0.21 1.27
C -1.89 -0.46 0.45
C -1.13 -1.24 -0.52
C 0.37 -0.91 -0.48
C 0.65 0.55 -0.74
Br 0.34 1.07 -2.59
S 2.32 1.11 -0.26
C 3.29 -0.06 -1.23
O 2.47 0.69 1.15
H -2.48 1.52 2.92
H -3.82 0.38 2.88
H -3.81 1.76 1.78
H -1.52 -1.04 -1.52
H -1.26 -2.30 -0.33
H 0.89 -1.52 -1.22
H 0.77 -1.14 0.51
H -0.01 1.18 -0.14
H 3.10 -1.06 -0.86
H 3.05 0.04 -2.28
H 4.33 0.21 -1.05

**CN(C)[C@]12CCS[C@H]1[C@H](NO)C[C@@]2(Cl)C(N)=O, C10H18ClN3O2S**

Vibrational wavenumbers, cm⁻¹: 55, 58, 92, 119, 124, 145, 157, 182, 186, 198, 224, 242, 247, 267, 274, 299, 320, 322, 337, 350, 368, 409, 417, 437, 453, 486, 531, 556, 584, 617, 656, 705, 711, 747, 789, 831, 871, 884, 898, 941, 962, 989, 1009, 1011, 1043, 1058, 1076, 1085, 1092, 1102, 1120, 1123, 1137, 1155, 1175, 1182, 1209, 1232, 1254, 1288, 1299, 1301, 1312, 1337, 1343, 1352, 1363, 1388, 1396, 1447, 1470, 1482, 1486, 1495, 1500, 1509, 1513, 1515, 1533, 1609, 1748, 2968, 2992, 3068, 3076, 3078, 3080, 3088, 3093, 3117, 3119, 3128, 3133, 3135, 3147, 3468, 3610, 3750, 3837
Zero-point energy: 763.7 kJ/mol
Entropy at 298.15 K (vibrations below 60 cm^-1 counted as 60): 554.5 J/(mol K)
Rotational constants (GHz): 0.521, 0.383, 0.319

35
CN(C)[C@]12CCS[C@H]1[C@H](NO)C[C@@]2(Cl)C(N)=O C10H18ClN3O2S
C -0.82 -2.32 0.99
N -0.27 -1.03 1.36
C -1.03 -0.39 2.41
C 0.28 -0.25 0.26
C 1.69 -0.80 -0.02
C 2.53 -0.42 1.18
S 2.05 1.29 1.60
C 0.53 1.23 0.61
C 0.59 2.00 -0.73
N -0.25 3.20 -0.76
O 0.09 3.98 0.41
C 0.08 1.03 -1.80
C -0.58 -0.13 -1.05
Cl -2.25 0.41 -0.57
C -0.64 -1.37 -1.95
N -1.84 -1.85 -2.31
O 0.41 -1.84 -2.35
H -1.83 -2.25 0.57
H -0.18 -2.81 0.26
H -0.87 -2.95 1.87
H -2.03 -0.05 2.11
H -1.16 -1.12 3.21
H -0.48 0.45 2.83
H 1.68 -1.88 -0.18
H 2.11 -0.36 -0.92
H 2.32 -1.07 2.03
H 3.60 -0.45 0.96
H -0.27 1.64 1.21
H 1.61 2.32 -0.93
H -1.21 2.92 -0.57
H 0.40 4.81 0.03
H 0.91 0.63 -2.39
H -0.61 1.51 -2.49
H -2.70 -1.45 -1.97
H -1.85 -2.64 -2.92

**CN(C)[C@H]1C[C@@H](Cc2ccccc2)OC1=O, C13H17NO2**

Vibrational wavenumbers, cm⁻¹: 27, 44, 55, 86, 113, 136, 186, 233, 244, 253, 257, 302, 351, 372, 394, 414, 454, 482, 495, 522, 610, 625, 633, 659, 711, 720, 768, 808, 823, 864, 870, 906, 934, 941, 991, 1001, 1008, 1019, 1049, 1058, 1066, 1072, 1079, 1110, 1122, 1125, 1173, 1184, 1191, 1200, 1203, 1227, 1239, 1241, 1300, 1310, 1322, 1334, 1348, 1365, 1383, 1399, 1408, 1444, 1472, 1480, 1488, 1489, 1499, 1504, 1519, 1532, 1534, 1631, 1654, 1831, 2988, 3002, 3043, 3053, 3059, 3081, 3082, 3090, 3096, 3116, 3122, 3142, 3166, 3183, 3192, 3200, 3209
Zero-point energy: 740.0 kJ/mol
Entropy at 298.15 K (vibrations below 60 cm^-1 counted as 60): 502.6 J/(mol K)
Rotational constants (GHz): 0.821, 0.422, 0.368

33
CN(C)[C@H]1C[C@@H](Cc2ccccc2)OC1=O C13H17NO2
C 1.35 -2.89 1.95
N 0.75 -1.60 1.64
C 1.68 -0.77 0.89
C -0.55 -1.72 1.01
C -1.40 -0.46 1.08
C -2.14 -0.41 -0.26
C -2.22 0.96 -0.91
C -0.88 1.63 -1.07
C -0.48 2.63 -0.19
C 0.78 3.21 -0.30
C 1.66 2.79 -1.29
C 1.27 1.79 -2.18
C 0.01 1.22 -2.07
O -1.42 -1.30 -1.15
C -0.51 -2.05 -0.49
O 0.20 -2.83 -1.05
H 2.26 -2.72 2.53
H 1.61 -3.46 1.05
H 0.66 -3.47 2.56
H 2.55 -0.57 1.52
H 1.23 0.19 0.64
H 2.02 -1.25 -0.04
H -1.07 -2.56 1.49
H -2.09 -0.47 1.92
H -0.75 0.40 1.19
H -3.15 -0.82 -0.17
H -2.70 0.84 -1.89
H -2.88 1.58 -0.30
H -1.16 2.96 0.58
H 1.08 3.99 0.39
H 2.64 3.24 -1.37
H 1.94 1.46 -2.95
H -0.29 0.44 -2.76

**C#CC[C@H](CCC(=O)O)C(=O)O, C8H10O4**

Vibrational wavenumbers, cm⁻¹: 29, 34, 43, 57, 87, 130, 164, 246, 258, 293, 327, 333, 449, 509, 522, 537, 610, 627, 644, 645, 659, 660, 772, 780, 835, 886, 951, 963, 1024, 1065, 1099, 1116, 1159, 1168, 1220, 1231, 1262, 1314, 1316, 1334, 1371, 1394, 1431, 1447, 1470, 1474, 1487, 1813, 1817, 2179, 3052, 3054, 3059, 3096, 3098, 3107, 3118, 3465, 3758, 3770
Zero-point energy: 453.5 kJ/mol
Entropy at 298.15 K (vibrations below 60 cm^-1 counted as 60): 474.5 J/(mol K)
Rotational constants (GHz): 1.515, 0.537, 0.490

22
C#CC[C@H](CCC(=O)O)C(=O)O C8H10O4
C -3.72 -1.46 0.08
C -2.96 -0.53 0.07
C -1.99 0.56 0.04
C -0.55 0.07 -0.03
C 0.41 1.26 -0.02
C 1.88 0.86 -0.03
C 2.31 0.20 1.25
O 1.67 0.14 2.27
O 3.55 -0.33 1.15
C -0.34 -0.71 -1.31
O -0.65 -0.32 -2.41
O 0.26 -1.90 -1.10
H -4.41 -2.28 0.09
H -2.11 1.17 0.94
H -2.19 1.20 -0.82
H -0.34 -0.59 0.82
H 0.21 1.85 0.88
H 0.21 1.88 -0.89
H 2.52 1.74 -0.15
H 2.13 0.20 -0.86
H 3.76 -0.71 2.01
H 0.35 -2.31 -1.97

**C=C[C@H]1C[C@@H](C(C)C)CO1, C9H16O**

Vibrational wavenumbers, cm⁻¹: 40, 75, 90, 104, 180, 233, 246, 282, 312, 323, 360, 415, 442, 491, 578, 665, 682, 854, 880, 913, 921, 931, 941, 973, 987, 992, 1012, 1023, 1077, 1090, 1134, 1150, 1180, 1200, 1208, 1216, 1262, 1271, 1310, 1312, 1339, 1342, 1360, 1371, 1378, 1406, 1414, 1423, 1468, 1491, 1494, 1500, 1512, 1518, 1532, 1697, 2996, 3001, 3002, 3017, 3027, 3029, 3034, 3083, 3098, 3103, 3112, 3114, 3120, 3144, 3157, 3239
Zero-point energy: 615.4 kJ/mol
Entropy at 298.15 K (vibrations below 60 cm^-1 counted as 60): 431.2 J/(mol K)
Rotational constants (GHz): 3.057, 0.683, 0.588

26
C=C[C@H]1C[C@@H](C(C)C)CO1 C9H16O
C -0.84 4.15 0.51
C -0.12 3.13 0.06
C -0.11 1.78 0.68
C -0.62 0.67 -0.24
C 0.10 -0.56 0.31
C 0.19 -1.74 -0.65
C -1.19 -2.25 -1.03
C 1.03 -2.87 -0.05
C 1.45 0.04 0.69
O 1.23 1.41 1.00
H -0.83 5.12 0.02
H -1.46 4.05 1.39
H 0.52 3.25 -0.81
H -0.71 1.80 1.60
H -1.70 0.59 -0.22
H -0.30 0.86 -1.26
H -0.41 -0.89 1.22
H 0.69 -1.38 -1.56
H -1.12 -3.09 -1.72
H -1.73 -2.60 -0.14
H -1.80 -1.48 -1.51
H 2.04 -2.55 0.17
H 0.57 -3.23 0.87
H 1.09 -3.71 -0.74
H 2.15 -0.03 -0.15
H 1.91 -0.45 1.55